A distorted molecule: calculated positions (Å) and forces (meV/Å, ±9); atoms in the order of the SMILES, hydrogens last

## Br[C@H](CC1CC1)[C@@H]1CO1

Energy above the relaxed shape: 242 meV

atom	x (Å)	y (Å)	z (Å)	Fx (meV/Å)	Fy (meV/Å)	Fz (meV/Å)
Br1	-1.105	2.308	0.949	391	-652	117
C2	-0.420	0.399	0.842	-970	1151	-1188
C3	-0.544	-0.034	-0.609	1115	-1110	-94
C4	0.426	0.647	-1.546	243	883	196
C5	0.969	-0.071	-2.732	481	-237	1930
C6	1.890	0.210	-1.540	-1390	1362	-1390
C7	-1.283	-0.382	1.739	392	-645	1071
C8	-0.856	-0.666	3.122	-1391	-441	-1192
O9	-0.742	-1.667	2.094	197	269	-10
H10	0.601	0.428	1.158	558	92	255
H11	-1.558	0.035	-0.978	-303	142	96
H12	-0.276	-1.122	-0.600	-250	592	-22
H13	0.249	1.728	-1.676	135	-653	85
H14	0.693	-1.077	-2.872	-379	-1007	-118
H15	1.163	0.451	-3.604	235	989	-1441
H16	2.149	-0.578	-0.915	384	-1301	908
H17	2.643	0.964	-1.689	58	107	79
H18	-2.324	-0.407	1.488	-446	60	-25
H19	-1.632	-0.893	3.831	0	60	336
H20	0.047	-0.249	3.467	947	341	406